**Calculated bonds broken and formed (gas phase, 298.15 K, bond dissociation enthalpies in kJ/mol, from a machine-learned potential, ±2 kJ/mol)**

CN(C)C1CCCC(S(C)(=O)=O)C1 + [H][H] (hydrogen) -> CNC (dimethylamine) + CS(=O)(=O)C1CCCCC1 (methylsulfonylcyclohexane): ΔH -43.2 kJ/mol
  broken: N-C in CN(C)C1CCCC(S(C)(=O)=O)C1 329.0, H-H in [H][H] (hydrogen) 435.4
  formed: N-H in CNC (dimethylamine) 392.6, C-H in CS(=O)(=O)C1CCCCC1 (methylsulfonylcyclohexane) 415.0

O=Cc1cnccc1C(F)(F)F + ClCl (chlorine) -> O=Cc1c(C(F)(F)F)ccnc1Cl + Cl (hydrogen chloride): ΔH -106.9 kJ/mol
  broken: C-H in O=Cc1cnccc1C(F)(F)F 459.3, Cl-Cl in ClCl (chlorine) 242.0
  formed: C-Cl in O=Cc1c(C(F)(F)F)ccnc1Cl 377.1, H-Cl in Cl (hydrogen chloride) 431.1

CCCC(C)Cl + [H][H] (hydrogen) -> CCC(C)Cl + C (methane): ΔH -53.1 kJ/mol
  broken: C-C in CCCC(C)Cl 375.2, H-H in [H][H] (hydrogen) 435.4
  formed: C-H in CCC(C)Cl 425.7, C-H in C (methane) 438.0

CC(C)(C)c1ccc(F)s1 + Br (hydrogen bromide) -> Fc1ccc(Br)s1 + CC(C)C (isobutane): ΔH 52.0 kJ/mol
  broken: C-C in CC(C)(C)c1ccc(F)s1 440.9, Br-H in Br (hydrogen bromide) 364.7
  formed: C-Br in Fc1ccc(Br)s1 348.7, C-H in CC(C)C (isobutane) 404.9